Computed geometry (gas phase, Å, at the energy minimum)

32
C10H19NO2
H 3.7399 2.1915 -0.7815
C -0.4843 -1.2380 -0.0683
C 2.9593 1.5204 -0.4253
H -3.4631 -3.8277 2.6067
C 0.8530 -0.6004 -0.4316
C -1.2156 -0.4281 0.9998
C 0.6562 0.8402 -0.9132
H -0.1988 2.6710 -0.1987
C -2.4424 -2.3595 2.0768
O -3.6183 -3.0240 2.0951
N 1.8649 1.5246 -1.3796
H -3.1700 -1.2004 0.4587
H 1.3535 -1.1949 -1.1980
H 2.6951 -0.0161 -2.6144
H 3.4090 0.5268 -0.2849
C -1.3927 1.0141 0.5327
H 1.4989 -0.6045 0.4506
H -1.1164 -1.2888 -0.9625
C -0.0577 1.6518 0.1618
C -2.5585 -1.0484 1.3502
H 0.5657 1.7080 1.0583
C 2.3225 1.0182 -2.6594
H -0.3312 -2.2598 0.2804
H -0.5978 -0.4267 1.9031
H -1.8847 1.5998 1.3127
H 3.1357 1.6462 -3.0223
H -2.0569 1.0281 -0.3386
H 2.6229 1.8843 0.5427
H -3.1335 -0.3857 2.0031
H -0.0105 0.8075 -1.7828
H 1.5099 1.0601 -3.3834
O -1.4543 -2.7898 2.6119
SMILES: CN(C)[C@@H]1CC[C@@H](CC(=O)O)CC1